**Calculated enthalpies of isomers (isolated molecules, 298.15 K, machine-learned potential, ±1.1 kJ/mol)**

C7H15BO2S:

{"isomer": "CC(C)(C)[C@H]1CS[C@H]1B(O)O", "enthalpy_above_the_lowest_of_these_kj_per_mol": 0}
{"isomer": "CC(C)(C)[C@H]1CS[C@@H]1B(O)O", "enthalpy_above_the_lowest_of_these_kj_per_mol": 3}

C19H21NOS:

{"isomer": "O=C/C(=C/[C@H]1SCCCC[C@@H]1C#Cc1ccncc1)C1CC1", "enthalpy_above_the_lowest_of_these_kj_per_mol": 0}
{"isomer": "O=C/C(=C\\[C@H]1SCCCC[C@@H]1C#Cc1ccncc1)C1CC1", "enthalpy_above_the_lowest_of_these_kj_per_mol": 6}
{"isomer": "O=C/C(=C/[C@H]1SCCCC[C@H]1C#Cc1ccncc1)C1CC1", "enthalpy_above_the_lowest_of_these_kj_per_mol": 7}
{"isomer": "O=C/C(=C\\[C@H]1SCCCC[C@H]1C#Cc1ccncc1)C1CC1", "enthalpy_above_the_lowest_of_these_kj_per_mol": 12}